# Reaction enthalpies from bond strengths, calculated (gas phase, 298.15 K, bond dissociation enthalpies in kJ/mol, from a machine-learned potential, ±1.8 kJ/mol)

C#CCCOO + water (O) → hydroxyacetylene (C#CO) + CCOO; broken C-C in C#CCCOO 526.1, O-H in water (O) 496.4; formed C-O in hydroxyacetylene (C#CO) 512.3, C-H in CCOO 429.0; ΔH 1022.5 - 941.3 = 81.2 kJ/mol